Distorted molecules, calculated positions (pm), relaxed positions (pm), forces (nN, ±0.014) and work on the way back, half of force times distance (zJ). Atoms in the order of the SMILES, hydrogens last

N[C@@H](Br)CCc1ccc(F)cc1

N1: at (108.6, -316.6, 24.2); relaxed (104.6, -314.1, 19.0); force (1.126, -0.699, -0.828); work (-1)
C2: at (116.5, -172.8, 34.0); relaxed (109.4, -174.4, 34.2); force (-6.966, -1.805, 6.084); work (27)
Br3: at (253.5, -117.9, 159.5); relaxed (256.4, -115.2, 162.4); force (1.395, 0.556, 1.353); work (5)
C4: at (135.6, -101.9, -88.3); relaxed (131.1, -104.0, -97.8); force (-2.943, -4.194, -7.426); work (46)
C5: at (127.2, 40.8, -84.4); relaxed (124.7, 48.5, -91.4); force (1.022, 6.346, -3.807); work (36)
C6: at (-7.7, 87.4, -42.7); relaxed (-5.5, 98.0, -34.1); force (-0.260, 2.593, 6.362); work (41)
C7: at (-13.4, 144.5, 91.9); relaxed (-11.7, 150.8, 94.7); force (10.477, -2.026, -0.979); work (1)
C8: at (-117.2, 191.4, 148.5); relaxed (-132.6, 192.0, 150.0); force (-15.226, 2.983, 5.775); work (122)
C9: at (-247.8, 167.4, 77.2); relaxed (-247.4, 179.6, 74.2); force (-0.540, 2.568, -0.235); work (16)
F10: at (-369.5, 215.4, 122.8); relaxed (-364.8, 218.7, 126.6); force (2.165, -0.297, 1.387); work (7)
C11: at (-259.0, 123.5, -50.5); relaxed (-245.6, 128.0, -54.3); force (13.720, -1.676, 3.509); work (81)
C12: at (-126.4, 81.4, -107.6); relaxed (-123.8, 87.5, -107.5); force (-2.997, 3.005, 7.195); work (6)
H13: at (80.9, -372.2, 110.2); relaxed (89.2, -362.4, 106.3); force (1.508, 2.226, -2.517); work (22)
H14: at (193.8, -353.9, -27.3); relaxed (187.8, -350.8, -24.9); force (-2.539, 0.606, 2.112); work (11)
H15: at (12.8, -128.2, 85.8); relaxed (21.2, -138.5, 86.1); force (4.216, -2.352, -1.871); work (30)
H16: at (228.1, -128.8, -129.3); relaxed (227.0, -135.8, -139.5); force (2.636, -0.934, -1.180); work (8)
H17: at (56.6, -141.9, -172.0); relaxed (52.6, -141.1, -164.5); force (2.489, 1.067, 3.410); work (8)
H18: at (138.1, 87.6, -192.0); relaxed (137.5, 87.1, -192.7); force (0.432, -1.904, 2.794); work (-1)
H19: at (215.2, 81.6, -25.3); relaxed (207.7, 86.0, -31.8); force (-2.370, -0.146, -0.681); work (11)
H20: at (80.5, 156.0, 159.3); relaxed (79.0, 159.0, 153.1); force (-1.909, -0.725, -2.806); work (9)
H21: at (-142.6, 238.2, 257.8); relaxed (-138.3, 232.8, 249.8); force (2.382, -1.897, -4.439); work (28)
H22: at (-336.3, 122.6, -108.8); relaxed (-337.6, 120.6, -110.3); force (-7.337, -0.118, -4.452); work (8)
H23: at (-117.3, 47.2, -197.7); relaxed (-120.9, 47.4, -208.0); force (-0.479, -3.174, -8.759); work (46)

Sum of the work: 568 zJ. Energy above the relaxed shape: 577 zJ

C#CC[C@@H]1CC[C@@H](C2CC2)C1=O

C1: at (208.8, -313.9, 5.7); relaxed (210.0, -314.2, 7.3); force (6.513, -1.631, -4.165); work (1)
C2: at (119.0, -278.5, 72.1); relaxed (115.6, -286.4, 77.0); force (-6.692, 0.687, 4.998); work (21)
C3: at (-0.9, -250.4, 158.7); relaxed (0.3, -249.4, 159.0); force (1.476, -1.774, 0.635); work (0)
C4: at (-79.5, -139.0, 101.4); relaxed (-76.6, -131.0, 100.7); force (-0.284, 5.326, -0.816); work (21)
C5: at (-133.1, -139.4, -45.7); relaxed (-125.4, -143.5, -43.6); force (12.836, 3.143, 1.925); work (45)
C6: at (-130.3, 5.8, -88.8); relaxed (-135.0, 1.6, -91.9); force (-6.892, -1.546, -4.449); work (26)
C7: at (-15.7, 70.4, -35.3); relaxed (-10.7, 68.5, -32.7); force (6.221, 1.297, 3.473); work (19)
C8: at (-19.1, 224.0, -18.3); relaxed (-13.6, 217.9, -22.7); force (4.398, -5.786, -4.554); work (40)
C9: at (115.2, 292.0, -23.4); relaxed (115.1, 294.4, -18.6); force (0.565, -0.721, 1.866); work (4)
C10: at (28.9, 295.7, -144.6); relaxed (28.4, 300.2, -141.4); force (-4.105, 5.981, 6.549); work (25)
C11: at (8.4, -2.2, 103.2); relaxed (6.7, -2.8, 101.1); force (-3.067, -1.765, -1.871); work (5)
O12: at (71.1, 36.4, 196.8); relaxed (73.7, 35.1, 193.9); force (0.855, 0.431, 0.635); work (0)
H13: at (300.9, -336.2, -47.8); relaxed (294.1, -339.6, -52.2); force (-1.493, 0.222, 0.610); work (3)
H14: at (-67.3, -337.8, 177.6); relaxed (-65.8, -335.5, 169.1); force (1.177, 0.257, -0.981); work (5)
H15: at (34.5, -225.0, 261.3); relaxed (35.0, -222.5, 258.8); force (-0.149, 0.295, -1.185); work (2)
H16: at (-165.1, -114.3, 165.8); relaxed (-161.9, -110.7, 166.3); force (0.251, -0.173, 0.168); work (0)
H17: at (-211.1, -194.1, -46.0); relaxed (-219.6, -197.5, -51.6); force (-9.453, -5.134, -1.187); work (52)
H18: at (-51.2, -192.2, -100.8); relaxed (-50.7, -197.1, -102.5); force (-1.173, 0.297, 0.020); work (-1)
H19: at (-221.1, 52.8, -50.7); relaxed (-224.4, 49.1, -50.7); force (-0.256, 0.347, 0.439); work (0)
H20: at (-147.2, 14.5, -201.7); relaxed (-139.8, 10.5, -200.2); force (1.038, -0.121, 2.188); work (6)
H21: at (76.8, 36.1, -91.8); relaxed (76.6, 38.2, -92.1); force (-1.226, 1.075, 0.613); work (1)
H22: at (-98.1, 252.5, 42.5); relaxed (-94.8, 257.5, 37.0); force (-1.868, 1.912, 1.240); work (-2)
H23: at (117.8, 373.0, 45.3); relaxed (119.9, 381.9, 44.4); force (0.384, 1.496, 0.052); work (7)
H24: at (210.7, 234.9, -21.8); relaxed (206.5, 237.2, -23.7); force (-1.792, 0.304, -0.263); work (4)
H25: at (68.7, 250.9, -223.3); relaxed (61.8, 246.9, -229.2); force (1.491, -3.591, -5.340); work (18)
H26: at (-28.5, 389.0, -159.1); relaxed (-25.1, 391.7, -161.5); force (1.249, -0.829, -0.603); work (2)

Sum of the work: 304 zJ. Energy above the relaxed shape: 296 zJ

CS[C@@H]1C(=O)N[C@H]1C=O

C1: at (-74.7, -204.9, 107.8); relaxed (-74.7, -204.9, 107.8); force (-0.003, -0.023, -0.004); work (0)
S2: at (58.2, -204.2, -13.7); relaxed (58.2, -204.2, -13.7); force (-0.100, -0.020, 0.076); work (0)
C3: at (86.4, -28.6, -26.0); relaxed (86.4, -28.6, -26.0); force (-8.441, -1.269, 4.956); work (0)
C4: at (82.2, 56.3, 103.4); relaxed (82.2, 56.3, 103.4); force (-0.190, -0.066, -0.027); work (0)
O5: at (143.8, 58.0, 205.9); relaxed (143.8, 58.0, 205.9); force (0.037, 0.021, 0.023); work (0)
N6: at (-23.7, 130.1, 55.8); relaxed (-23.7, 130.1, 55.8); force (0.016, 0.091, 0.072); work (0)
C7: at (-28.7, 66.0, -74.4); relaxed (-28.7, 66.0, -74.4); force (-0.059, -0.036, 0.080); work (0)
C8: at (8.2, 153.5, -190.7); relaxed (8.2, 153.5, -190.7); force (0.000, -0.004, -0.019); work (0)
O9: at (34.6, 270.7, -179.7); relaxed (34.6, 270.7, -179.7); force (0.007, -0.005, 0.000); work (0)
H10: at (-102.2, -309.1, 122.2); relaxed (-102.2, -309.1, 122.2); force (-0.006, -0.010, 0.012); work (0)
H11: at (-40.3, -163.3, 202.2); relaxed (-40.3, -163.3, 202.2); force (-0.001, -0.005, -0.014); work (0)
H12: at (-161.7, -150.3, 72.0); relaxed (-161.7, -150.3, 72.0); force (0.016, 0.000, 0.003); work (0)
H13: at (168.4, -16.1, -74.1); relaxed (179.5, -14.4, -80.6); force (8.743, 1.321, -5.137); work (66)
H14: at (-50.1, 224.3, 80.0); relaxed (-50.1, 224.3, 80.0); force (-0.008, -0.006, 0.000); work (0)
H15: at (-121.8, 13.1, -95.6); relaxed (-121.8, 13.1, -95.6); force (-0.014, 0.005, -0.014); work (0)
H16: at (10.5, 102.9, -288.8); relaxed (10.5, 102.9, -288.8); force (0.001, 0.006, -0.005); work (0)

Sum of the work: 66 zJ. Energy above the relaxed shape: 59 zJ

C#CC[C@@H](Cl)Br

C1: at (228.7, -31.5, -22.5); relaxed (231.7, -29.7, -24.6); force (6.974, -2.567, -2.141); work (10)
C2: at (125.8, 14.3, 8.7); relaxed (122.6, 10.8, 6.4); force (-7.686, 2.591, 2.581); work (5)
C3: at (-12.6, 57.2, 50.1); relaxed (-10.6, 56.8, 44.5); force (2.272, -0.657, -5.077); work (17)
C4: at (-116.7, -41.0, -4.1); relaxed (-119.7, -34.7, -8.9); force (-2.088, 12.304, -3.895); work (51)
Cl5: at (-274.3, 14.8, 56.2); relaxed (-276.1, 13.7, 58.0); force (0.029, -0.440, 0.058); work (0)
Br6: at (-125.5, -33.6, -207.6); relaxed (-125.1, -31.0, -202.3); force (0.410, -0.175, 1.985); work (5)
H7: at (326.4, -65.9, -53.3); relaxed (327.9, -64.6, -52.7); force (-1.096, 0.282, 0.347); work (-1)
H8: at (-33.1, 155.4, 3.6); relaxed (-28.2, 158.0, 8.1); force (0.001, -0.660, 0.759); work (1)
H9: at (-19.9, 62.2, 153.7); relaxed (-19.4, 58.6, 153.2); force (-0.297, 0.209, 2.868); work (-1)
H10: at (-107.0, -133.0, 16.1); relaxed (-103.0, -138.2, 18.3); force (1.482, -10.887, 2.513); work (34)

Sum of the work: 122 zJ. Energy above the relaxed shape: 114 zJ

COCCOC(=O)CN

C1: at (16.5, -239.9, -227.0); relaxed (16.5, -239.9, -227.0); force (0.682, -0.006, 0.240); work (0)
O2: at (47.1, -105.6, -197.6); relaxed (47.1, -105.6, -197.6); force (-1.191, 1.364, -5.170); work (0)
C3: at (136.8, -80.5, -103.1); relaxed (120.7, -94.5, -78.1); force (-7.470, -7.745, 10.646); work (247)
C4: at (144.8, 51.2, -49.0); relaxed (144.8, 51.2, -49.0); force (1.700, 4.397, -1.945); work (0)
O5: at (23.2, 120.5, -17.5); relaxed (23.2, 120.5, -17.5); force (0.097, -0.840, -0.414); work (0)
C6: at (-21.0, 106.0, 108.2); relaxed (-21.0, 106.0, 108.2); force (0.027, -0.399, 0.363); work (0)
O7: at (34.8, 40.5, 192.7); relaxed (34.8, 40.5, 192.7); force (-0.066, 0.282, -0.055); work (0)
C8: at (-149.8, 183.0, 129.0); relaxed (-149.8, 183.0, 129.0); force (-0.026, 0.034, -0.037); work (0)
N9: at (-207.2, 172.6, 261.2); relaxed (-207.2, 172.6, 261.2); force (-0.017, -0.054, -0.019); work (0)
H10: at (-39.7, -240.7, -319.8); relaxed (-39.7, -240.7, -319.8); force (0.029, 0.126, 0.027); work (0)
H11: at (-43.9, -284.9, -147.8); relaxed (-43.9, -284.9, -147.8); force (0.093, 0.208, 0.281); work (0)
H12: at (107.6, -299.4, -239.5); relaxed (107.6, -299.4, -239.5); force (-0.110, 0.068, 0.012); work (0)
H13: at (217.9, -144.6, -88.1); relaxed (217.9, -144.6, -88.1); force (3.073, -0.889, -1.237); work (0)
H14: at (67.3, -141.4, 5.1); relaxed (67.3, -141.4, 5.1); force (2.851, 1.683, -2.807); work (0)
H15: at (183.2, 101.0, -137.6); relaxed (183.2, 101.0, -137.6); force (0.329, 2.266, 0.308); work (0)
H16: at (214.7, 61.4, 33.7); relaxed (214.7, 61.4, 33.7); force (-0.051, -0.554, -0.221); work (0)
H17: at (-129.8, 287.4, 105.2); relaxed (-129.8, 287.4, 105.2); force (-0.007, 0.021, -0.006); work (0)
H18: at (-221.4, 148.4, 54.2); relaxed (-221.4, 148.4, 54.2); force (0.025, -0.006, 0.026); work (0)
H19: at (-225.3, 75.5, 282.8); relaxed (-225.3, 75.5, 282.8); force (0.013, 0.038, -0.009); work (0)
H20: at (-139.7, 203.3, 329.9); relaxed (-139.7, 203.3, 329.9); force (0.018, 0.004, 0.015); work (0)

Sum of the work: 247 zJ. Energy above the relaxed shape: 320 zJ

C#C/C=C/C(=C)CF

C1: at (265.1, -137.0, -227.9); relaxed (280.0, -134.5, -228.4); force (8.369, -4.555, -8.617); work (59)
C2: at (196.2, -96.6, -143.2); relaxed (201.3, -101.8, -142.7); force (-3.390, 2.957, 5.290); work (-15)
C3: at (119.3, -47.2, -36.3); relaxed (110.1, -65.2, -39.9); force (-4.969, -0.654, -1.057); work (31)
C4: at (-4.8, 9.3, -62.5); relaxed (2.9, 13.3, -62.2); force (2.648, 2.934, -1.324); work (16)
C5: at (-97.1, 59.7, 42.0); relaxed (-93.2, 53.7, 39.3); force (-1.090, 0.320, -1.281); work (-1)
C6: at (-202.8, 142.3, 9.7); relaxed (-196.8, 132.7, 8.4); force (5.187, -2.489, -2.468); work (29)
C7: at (-74.2, 14.7, 187.5); relaxed (-71.5, 4.1, 179.2); force (7.316, -6.941, -7.586); work (78)
F8: at (-168.8, 49.3, 262.1); relaxed (-169.8, 50.3, 264.4); force (-5.737, 3.366, 5.963); work (11)
H9: at (344.7, -178.0, -301.3); relaxed (348.3, -162.9, -304.5); force (-3.507, 1.694, 2.763); work (2)
H10: at (132.8, -94.3, 58.4); relaxed (131.1, -104.0, 58.9); force (0.808, 0.128, 1.176); work (-1)
H11: at (-14.2, 51.3, -170.7); relaxed (-14.8, 50.2, -162.4); force (-0.549, -1.490, 3.213); work (14)
H12: at (-211.6, 183.0, -92.6); relaxed (-210.4, 167.5, -93.0); force (-0.323, -0.692, 1.276); work (5)
H13: at (-260.5, 172.8, 88.3); relaxed (-268.2, 163.3, 83.2); force (-2.730, 1.583, 2.402); work (-3)
H14: at (-70.2, -104.4, 186.7); relaxed (-73.7, -105.0, 182.2); force (0.007, 3.310, -0.206); work (-1)
H15: at (31.8, 41.7, 216.2); relaxed (24.6, 38.3, 217.8); force (-2.041, 0.529, 0.454); work (7)

Sum of the work: 231 zJ. Energy above the relaxed shape: 229 zJ